Calculated positions (Å) and forces (eV/Å, ±0.009), one bond to hydrogen stretched or pressed. Atoms in the order of the SMILES, hydrogens last

molecule,bond,relaxed length (Å),length (Å),"force on H, away from its neighbour (eV/Å)",energy above the relaxed shape (eV)
O=NOCCCCc1ccccc1,C9–H22,1.083,1.192,-2.757,0.166

O=NOCCCCc1ccccc1

O1: at (-0.392, 4.451, 3.401); force (0.005, 0.003, 0.000)
N2: at (-0.983, 3.549, 2.937); force (-0.012, -0.008, 0.000)
O3: at (-0.763, 3.461, 1.547); force (0.005, 0.003, 0.002)
C4: at (-1.456, 2.311, 1.029); force (0.009, -0.003, -0.004)
C5: at (-0.546, 1.104, 0.964); force (0.008, -0.001, 0.002)
C6: at (0.665, 1.323, 0.069); force (-0.007, 0.010, 0.005)
C7: at (1.579, 0.098, -0.003); force (0.012, 0.004, 0.014)
C8: at (0.901, -1.099, -0.613); force (0.049, 0.106, -0.040)
C9: at (0.669, -1.151, -1.989); force (0.816, 1.908, -1.447)
C10: at (0.011, -2.232, -2.561); force (0.007, 0.054, -0.134)
C11: at (-0.430, -3.284, -1.764); force (0.008, 0.007, 0.023)
C12: at (-0.204, -3.245, -0.393); force (0.001, 0.002, -0.006)
C13: at (0.456, -2.160, 0.175); force (-0.015, -0.024, -0.043)
H14: at (-2.325, 2.123, 1.658); force (0.001, 0.003, -0.001)
H15: at (-1.793, 2.607, 0.037); force (-0.002, -0.003, 0.008)
H16: at (-1.133, 0.258, 0.597); force (-0.004, -0.001, 0.002)
H17: at (-0.222, 0.849, 1.977); force (-0.007, 0.006, -0.009)
H18: at (1.237, 2.177, 0.436); force (-0.001, -0.002, -0.003)
H19: at (0.326, 1.579, -0.939); force (0.003, -0.009, 0.000)
H20: at (2.464, 0.350, -0.590); force (-0.003, -0.005, -0.001)
H21: at (1.926, -0.153, 1.002); force (-0.006, 0.003, -0.006)
H22: at (1.049, -0.257, -2.679); force (-0.877, -2.068, 1.599)
H23: at (-0.155, -2.256, -3.630); force (0.001, -0.006, 0.027)
H24: at (-0.940, -4.127, -2.209); force (0.008, 0.016, 0.002)
H25: at (-0.539, -4.059, 0.233); force (-0.003, -0.009, 0.012)
H26: at (0.632, -2.137, 1.243); force (0.006, 0.012, -0.001)